## Effects of one substituent, computed (isolated molecules, 298.15 K, machine-learned potential, ±0.02 eV)

### Bond dissociation enthalpy

substituent: molecule, product, bond dissociation enthalpy (eV)
- H: CSCC(C)(C)C, CS[CH]C(C)(C)C + [H], 4.026
- dimethylamino: CN(C)CSCC(C)(C)C, CN(C)CS[CH]C(C)(C)C + [H], 4.030
- benzyl: CC(C)(C)CSCCc1ccccc1, CC(C)(C)[CH]SCCc1ccccc1 + [H], 4.030
- cyclopropyl: CC(C)(C)CSCC1CC1, CC(C)(C)[CH]SCC1CC1 + [H], 4.035
- phenyl: CC(C)(C)CSCc1ccccc1, CC(C)(C)[CH]SCc1ccccc1 + [H], 4.058
- acetyl: CC(=O)CSCC(C)(C)C, CC(=O)CS[CH]C(C)(C)C + [H], 4.074
- trifluoromethyl: CC(C)(C)CSCC(F)(F)F, CC(C)(C)[CH]SCC(F)(F)F + [H], 4.096
- methylsulfonyl: CC(C)(C)CSCS(C)(=O)=O, CC(C)(C)[CH]SCS(C)(=O)=O + [H], 4.118

- amino: CC(C)c1ccc(N)s1, CC(C)c1[c]cc(N)s1 + [H], 4.975
- hydroxy: CC(C)c1ccc(O)s1, CC(C)c1[c]cc(O)s1 + [H], 4.981
- tert-butyl: CC(C)c1ccc(C(C)(C)C)s1, CC(C)c1[c]cc(C(C)(C)C)s1 + [H], 4.983
- methyl: Cc1ccc(C(C)C)s1, Cc1c[c]c(C(C)C)s1 + [H], 4.987
- chloro: CC(C)c1ccc(Cl)s1, CC(C)c1[c]cc(Cl)s1 + [H], 4.994
- formyl: CC(C)c1ccc(C=O)s1, CC(C)c1[c]cc(C=O)s1 + [H], 5.012
- nitro: CC(C)c1ccc([N+](=O)[O-])s1, CC(C)c1[c]cc([N+](=O)[O-])s1 + [H], 5.022
- trifluoromethyl: CC(C)c1ccc(C(F)(F)F)s1, CC(C)c1[c]cc(C(F)(F)F)s1 + [H], 5.028

### Deprotonation enthalpy

substituent: molecule, product, deprotonation enthalpy (eV)
- acetyl: COC(=O)C(O)C(=O)OCC(C)=O, COC(=O)C([O-])C(=O)OCC(C)=O, 15.319
- chloro: COC(=O)C(O)C(=O)OCCl, COC(=O)C([O-])C(=O)OCCl, 15.437
- fluoro: COC(=O)C(O)C(=O)OCF, COC(=O)C([O-])C(=O)OCF, 15.480
- methylthio: COC(=O)C(O)C(=O)OCSC, COC(=O)C([O-])C(=O)OCSC, 15.529
- benzyl: COC(=O)C(O)C(=O)OCCc1ccccc1, COC(=O)C([O-])C(=O)OCCc1ccccc1, 15.574
- ethynyl: C#CCOC(=O)C(O)C(=O)OC, C#CCOC(=O)C([O-])C(=O)OC, 15.578
- dimethylamino: COC(=O)C(O)C(=O)OCN(C)C, COC(=O)C([O-])C(=O)OCN(C)C, 15.649
- H: COC(=O)C(O)C(=O)OC, COC(=O)C([O-])C(=O)OC, 15.669